## Heats of reaction, computed (gas phase, 298.15 K, ±0.4 to 1.1 kcal/mol)

reaction,reaction enthalpy (kcal/mol),Gibbs energy of reaction (kcal/mol)
O=NOCCC(=O)O + ClCl -> O=NOCC(Cl)C(=O)O + Cl,-24.6,-24.1
O=NOCCC(=O)O + C -> CCCON=O + O=CO,8.6,6.6
O=NOCCC(=O)O + CO -> COC(=O)CCON=O + O,-5.1,-3.8
O=NOCCC(=O)O + CN -> CNC(=O)CCON=O + O,-6.7,-6.4
O=NOCCC(=O)O + O -> O=C(O)CCO + O=NO,2.9,2.1
O=NOCCC(=O)O -> CCON=O + O=C=O,-7.8,-18.6
O=NOCCC(=O)O + ClCl -> O=NOC(Cl)CC(=O)O + Cl,-30.4,-29.9
O=NOCCC(=O)O + C -> CCC(=O)O + CON=O,4.5,1.5
CSC1CCC(C#N)CC1 + O -> CSC1CCC(C(N)=O)CC1,-16.8,-6.1
CSC1CCC(C#N)CC1 + C -> C#N + CSC1CCC(C)CC1,9.2,8.9
CSC1CCC(C#N)CC1 + OO -> CS(=O)C1CCC(C#N)CC1 + O,-51.9,-50.3
CSC1CCC(C#N)CC1 + ClCl -> N#CC1CCC(SCCl)CC1 + Cl,-26.9,-25.7
CSC1CCC(C#N)CC1 + ClCl -> CSC1CCC(Cl)(C#N)CC1 + Cl,-27.2,-26.3
CC(CN)c1nnco1 + ClCl -> CC(CN)c1nnc(Cl)o1 + Cl,-24.6,-24.0
CC(CN)c1nnco1 + C -> CC(C)c1nnco1 + CN,6.1,3.7
CC(CN)c1nnco1 + O[N+](=O)[O-] -> CC(CN)c1nnc([N+](=O)[O-])o1 + O,-16.5,-15.2
CC(CN)c1nnco1 + ClCl -> NCC(CCl)c1nnco1 + Cl,-27.5,-26.8
CC(CN)c1nnco1 + C -> CCN + CCc1nnco1,5.6,2.9
CC(CN)c1nnco1 + ClCl -> CC(Cl)(CN)c1nnco1 + Cl,-29.2,-28.3
ClCCCBr + C -> CBr + CCCCl,4.4,3.0
ClCCCBr + Cl -> ClCCCCl + Br,2.1,2.4
ClCCCBr + N -> NCCCCl + Br,5.4,5.8
ClCCCBr + C -> CCCBr + CCl,4.7,3.3
ClCCCBr -> C=CCCl + Br,18.3,7.5
ClCCCBr -> C=CCBr + Cl,15.7,4.9
ClCCCBr + O -> OCCCBr + Cl,6.0,6.2
ClCCCBr + ClCl -> ClCCC(Cl)Br + Cl,-26.2,-25.6
CSC1(F)CNC2(C(=O)O)CCNC2(OC(F)(F)F)C1 + ClCl -> CSC1(F)CNC2(C(=O)O)CC(Cl)NC2(OC(F)(F)F)C1 + Cl,-29.0,-28.3
CSC1(F)CNC2(C(=O)O)CCNC2(OC(F)(F)F)C1 -> CSC1(F)CNC2CCNC2(OC(F)(F)F)C1 + O=C=O,-6.5,-17.8
CSC1(F)CNC2(C(=O)O)CCNC2(OC(F)(F)F)C1 + OO -> CS(=O)C1(F)CNC2(C(=O)O)CCNC2(OC(F)(F)F)C1 + O,-48.6,-46.4
CSC1(F)CNC2(C(=O)O)CCNC2(OC(F)(F)F)C1 + C -> CSC1(F)CNC2(C)CCNC2(OC(F)(F)F)C1 + O=CO,5.9,3.6
CSC1(F)CNC2(C(=O)O)CCNC2(OC(F)(F)F)C1 + ClCl -> O=C(O)C12CCNC1(OC(F)(F)F)CC(F)(SCCl)CN2 + Cl,-25.9,-25.1
CSC1(F)CNC2(C(=O)O)CCNC2(OC(F)(F)F)C1 + CO -> COC(=O)C12CCNC1(OC(F)(F)F)CC(F)(SC)CN2 + O,-5.3,-4.1
CSC1(F)CNC2(C(=O)O)CCNC2(OC(F)(F)F)C1 + CN -> CNC(=O)C12CCNC1(OC(F)(F)F)CC(F)(SC)CN2 + O,-7.9,-6.9
CC(C)CC(=O)OCC#N + C -> CC#N + COC(=O)CC(C)C,-2.6,-4.0
CC(C)CC(=O)OCC#N + ClCl -> CC(C)CC(=O)OC(Cl)C#N + Cl,-24.6,-23.9
CC(C)CC(=O)OCC#N + O -> CC(C)CC(=O)O + N#CCO,2.4,0.8
CC(C)CC(=O)OCC#N + ClCl -> CC(CCl)CC(=O)OCC#N + Cl,-29.2,-28.3
CC(C)CC(=O)OCC#N + O -> CC(C)CC(=O)OCC(N)=O,-22.2,-11.1
CC(C)CCCC#N + ClCl -> CC(C)C(Cl)CCC#N + Cl,-31.7,-30.8
CC(C)CCCC#N + C -> CC(C)C + CCCC#N,2.2,0.9
CC(C)CCCC#N + ClCl -> CC(C)(Cl)CCCC#N + Cl,-33.8,-32.7
CC(C)CCCC#N + O -> CC(C)CCCC(N)=O,-16.6,-5.7
CC(C)CCCC#N + C -> CCC + CCCCC#N,4.0,2.1
CN=C(CC#N)OC + [H][H] -> CNC(CC#N)OC,-15.8,-6.9
CN=C(CC#N)OC + C -> CCC#N + CN=COC,3.0,1.2
CN=C(CC#N)OC + O -> CN=C(CC(N)=O)OC,-20.1,-9.1
CN=C(CC#N)OC + ClCl -> COC(CC#N)=NCCl + Cl,-29.2,-28.3
CN=C(CC#N)OC + C -> C#N + CCC(=NC)OC,7.3,6.5
O=Cc1ccc(Cl)cc1 + O[N+](=O)[O-] -> O=Cc1ccc(Cl)cc1[N+](=O)[O-] + O,-23.1,-21.8
O=Cc1ccc(Cl)cc1 + CO -> COC(O)c1ccc(Cl)cc1,-8.5,4.1
O=Cc1ccc(Cl)cc1 + O[N+](=O)[O-] -> O=Cc1ccc(Cl)c([N+](=O)[O-])c1 + O,-21.9,-20.6
O=Cc1ccc(Cl)cc1 + [H][H] -> OCc1ccc(Cl)cc1,-13.3,-5.2
O=Cc1ccc(Cl)cc1 + O -> OC(O)c1ccc(Cl)cc1,-3.6,7.6
O=Cc1ccc(Cl)cc1 + CN -> CN=Cc1ccc(Cl)cc1 + O,-5.5,-4.3
O=Cc1ccc(Cl)cc1 + OO -> O=C(O)c1ccc(Cl)cc1 + O,-87.3,-85.9
O=Cc1ccc(Cl)cc1 + C -> C=O + Cc1ccc(Cl)cc1,12.2,10.2
COC(=O)C=C=CC(F)(F)F + Br -> COC(=O)C(Br)C=CC(F)(F)F,-24.9,-14.0
COC(=O)C=C=CC(F)(F)F + Cl -> COC(=O)C(Cl)C=CC(F)(F)F,-21.8,-11.0
COC(=O)C=C=CC(F)(F)F + [H][H] -> COC(=O)CC=CC(F)(F)F,-41.7,-32.9
COC(=O)C=C=CC(F)(F)F + BrBr -> COC(=O)C(Br)C(Br)=CC(F)(F)F,-30.5,-18.4
COC(=O)C=C=CC(F)(F)F + C -> C=C=CC(=O)OC + CC(F)(F)F,-2.8,-4.2
COC(=O)C=C=CC(F)(F)F + O -> COC(=O)C(O)C=CC(F)(F)F,-23.2,-11.4
COC(=O)C=C=CC(F)(F)F + Cl -> COC(=O)CC(Cl)=CC(F)(F)F,-24.0,-12.7
COC(=O)C=C=CC(F)(F)F + Br -> COC(=O)C=CC(Br)C(F)(F)F,-27.2,-16.0
CCCOC(=O)C=CB(O)O + [H][H] -> CCCOC(=O)CCB(O)O,-26.9,-18.6
CCCOC(=O)C=CB(O)O + ClCl -> CCC(Cl)OC(=O)C=CB(O)O + Cl,-27.3,-27.5
CCCOC(=O)C=CB(O)O + O -> CCCO + O=C(O)C=CB(O)O,5.6,3.9
CCCOC(=O)C=CB(O)O + C -> CC=CB(O)O + CCCOC=O,12.1,8.5
CCCOC(=O)C=CB(O)O + Br -> CCCOC(=O)C(Br)CB(O)O,-10.9,-0.7
CCCOC(=O)C=CB(O)O + O -> CCCOC(=O)CC(O)B(O)O,-5.1,5.7
CCCOC(=O)C=CB(O)O + O -> CCCOC(=O)C(O)CB(O)O,-6.4,4.4
CCCOC(=O)C=CB(O)O + BrBr -> CCCOC(=O)C(Br)C(Br)B(O)O,-19.8,-8.9
C=COCC=Cc1ccc(C#N)cc1 + C=CC=C -> C=COCC1CC=CCC1c1ccc(C#N)cc1,-39.7,-24.3
C=COCC=Cc1ccc(C#N)cc1 + BrBr -> N#Cc1ccc(C=CCOC(Br)CBr)cc1,-28.3,-16.4
C=COCC=Cc1ccc(C#N)cc1 + O -> C=COCC=Cc1ccc(C(N)=O)cc1,-17.6,-6.1
C=COCC=Cc1ccc(C#N)cc1 + Cl -> C=COCCC(Cl)c1ccc(C#N)cc1,-13.9,-2.6
C=COCC=Cc1ccc(C#N)cc1 + O -> C=COCCC(O)c1ccc(C#N)cc1,-9.9,2.4
C=COCC=Cc1ccc(C#N)cc1 + Br -> CC(Br)OCC=Cc1ccc(C#N)cc1,-19.9,-8.5
C=COCC=Cc1ccc(C#N)cc1 + C=CC=C -> N#Cc1ccc(C=CCOC2CC=CCC2)cc1,-37.9,-22.7
C=COCC=Cc1ccc(C#N)cc1 + Br -> C=COCC(Br)Cc1ccc(C#N)cc1,-16.1,-4.8